Calculated reaction thermochemistry (isolated molecules, 298.15 K, from a machine-learned potential, ±3 kJ/mol)

reaction: type; heat of reaction (kJ/mol); ΔG (kJ/mol)
CN(C)C1CCN(CN)C1 + ClCl (chlorine) → CN(C)C1CCN(CN)C1Cl + Cl (hydrogen chloride): chlorination of a saturated carbon; -149; -148
CN(C)C1CCN(CN)C1 + ClCl (chlorine) → CN(C)C1CCN(C(N)Cl)C1 + Cl (hydrogen chloride): chlorination of a saturated carbon; -154; -150